**Tautomeric equilibria, calculated (gas phase, 298.15 K, ±1.9 kJ/mol)**

tautomer A,tautomer B,ΔH (A to B) (kJ/mol),ΔG (A to B) (kJ/mol),B at equilibrium (%)
C=CCNC(O)=NCCl,C=CCNC(=O)NCCl,-59.4,-60.4,>99
C=CCN=C(O)NCCl,C=CCNC(=O)NCCl,-64.9,-66.8,>99
CSC(=CO)CC=O,CSC(C=O)CC=O,-23.1,-22.8,>99
CSC(C=CO)=CO,CSC(C=O)CC=O,-32.5,-35.8,>99
CSC(C=O)C=CO,CSC(C=O)CC=O,-23.7,-28.9,>99
C#CCN=C(O)C(=N)C(N)O,C#CCNC(=O)C(N)C(N)=O,-137.8,-139.4,>99
C#CCN=C(O)C(N)=C(N)O,C#CCNC(=O)C(N)C(N)=O,-99.5,-102.1,>99
C#CCNC(=O)C(N)C(=N)O,C#CCNC(=O)C(N)C(N)=O,-50.7,-51.7,>99
C#CCNC(=O)C(N)=C(N)O,C#CCNC(=O)C(N)C(N)=O,-47.6,-48.2,>99
Fc1nnnn1C=C=S,Fc1nnnn1C#CS,67.5,64.3,<1
CN(C)C1C=C(O)OC1,CN(C)C1COC(=O)C1,-95.9,-95.1,>99
C=CCOC(O)C(=O)C=O,C=CCOC(=O)C(O)C=O,-75.7,-73.7,>99
C=CCOC(O)=C(O)C=O,C=CCOC(=O)C(O)C=O,-41.1,-42.1,>99
C=CCOC(=O)C(=O)CO,C=CCOC(=O)C(O)C=O,-2.9,-2.7,75
C=CCOC(=O)C(O)=CO,C=CCOC(=O)C(O)C=O,11.2,9.0,3
OC(C=CCCl)=CBr,O=C(C=CCCl)CBr,-20.3,-22.9,>99
CCC1C(O)=NC1CCO,CCC1C(=O)NC1CCO,-57.8,-60.3,>99
CCC1=C(O)NC1CCO,CCC1C(=O)NC1CCO,-125.3,-125.7,>99
C=C(O)CCB(C)C,CB(C)CCC(C)=O,-45.3,-52.1,>99
CB(C)CC=C(C)O,CB(C)CCC(C)=O,-42.1,-44.1,>99
CC(=O)NCOC(=O)C=CO,CC(=O)NCOC(=O)CC=O,15.8,10.3,2
CC(O)=NCOC(O)=CC=O,CC(=O)NCOC(=O)CC=O,-84.9,-94.7,>99
C=C(O)NCOC(=O)C=CO,CC(=O)NCOC(=O)CC=O,-84.5,-93.5,>99
CC(O)=NCOC(=O)C=CO,CC(=O)NCOC(=O)CC=O,-48.7,-56.1,>99
CC(O)=NC(F)CC(F)(F)F,CC(=O)NC(F)CC(F)(F)F,-45.5,-48.6,>99
C=C(O)NC(F)CC(F)(F)F,CC(=O)NC(F)CC(F)(F)F,-96.7,-100.8,>99
CCC=CC(=O)C=O,C=CC=CC(=O)CO,11.8,13.9,<1
C=CC=CC(O)=CO,C=CC=CC(=O)CO,-30.1,-30.7,>99
CC=CC=C(O)C=O,C=CC=CC(=O)CO,29.2,28.6,<1
CC=CCC(=O)C=O,C=CC=CC(=O)CO,3.9,7.9,4